Calculated positions (Å), a relaxed molecule. Atoms in the order of the SMILES, hydrogens last

atom x y z
N1 -2.426 -0.845 -4.492
C2 -1.482 -0.873 -3.539
O3 -0.377 -0.369 -3.604
C4 -1.906 -1.659 -2.292
O5 -2.926 -2.305 -2.282
C6 -0.958 -1.560 -1.128
C7 -1.053 -0.166 -0.534
O8 -1.926 0.594 -0.896
C9 -0.072 0.229 0.517
C10 0.883 -0.657 1.009
C11 1.769 -0.254 2.001
C12 1.697 1.041 2.495
C13 2.668 1.510 3.540
F14 3.640 2.258 3.000
F15 3.258 0.493 4.171
F16 2.067 2.263 4.468
C17 0.747 1.938 2.007
C18 -0.136 1.529 1.022
H19 -3.302 -1.305 -4.325
H20 -2.253 -0.350 -5.346
H21 -1.234 -2.302 -0.381
H22 0.061 -1.741 -1.469
H23 0.943 -1.668 0.631
H24 2.506 -0.941 2.389
H25 0.700 2.942 2.404
H26 -0.885 2.201 0.631

Bonds of each atom but hydrogen, with their lengths:
N1: C2 1.342, H19 1.003, H20 1.002
C2: N1 1.342, O3 1.216, C4 1.534
O3: C2 1.216
C4: C2 1.534, O5 1.207, C6 1.504
O5: C4 1.207
C6: C4 1.504, C7 1.518, H21 1.088, H22 1.090
C7: C6 1.518, O8 1.213, C9 1.491
O8: C7 1.213
C9: C7 1.491, C10 1.393, C18 1.396
C10: C9 1.393, C11 1.390, H23 1.081
C11: C10 1.390, C12 1.388, H24 1.080
C12: C11 1.388, C13 1.502, C17 1.395
C13: C12 1.502, F14 1.340, F15 1.334, F16 1.338
F14: C13 1.340
F15: C13 1.334
F16: C13 1.338
C17: C12 1.395, C18 1.385, H25 1.081
C18: C9 1.396, C17 1.385, H26 1.080

Double bonds: C2=O3, C4=O5, C7=O8
Aromatic bonds: C9:C10, C9:C18, C10:C11, C11:C12, C12:C17, C17:C18

SMILES: NC(=O)C(=O)CC(=O)c1ccc(C(F)(F)F)cc1